# Isomers (computed, gas phase, 298.15 K)

## C10H9ClF3N (±0.7 kcal/mol)

isomer: ΔH relative to the lowest isomer listed (kcal/mol)
- C/N=C(\Cl)Cc1ccc(C(F)(F)F)cc1: 0.0
- FC(F)(F)c1ccc(/C=N/CCCl)cc1: 3.2
- C/N=C(\CC(F)(F)F)c1ccc(Cl)cc1: 4.5
- FC(F)(F)c1ccc(C/N=C/CCl)cc1: 8.2
- C/N=C(\Cc1ccc(Cl)cc1)C(F)(F)F: 9.9

## C14H15ClO (±0.3 kcal/mol)

- C=CC[C@@H]1CC[C@@H](c2ccc(Cl)cc2)C1=O: 0.0
- C=CC[C@@H]1CC[C@H](c2ccc(Cl)cc2)C1=O: 0.1

## C11H14OS (±0.2 kcal/mol)

- C=C[C@@H](S)C[C@H](C=C)c1ccco1: 0.0
- C=C[C@@H](S)C[C@@H](C=C)c1ccco1: 0.2

## C7H9F3Si (±0.2 kcal/mol)

- FC(F)(F)[C@H]1C=C[C@@H]([SiH3])C=C1: 0.0
- FC(F)(F)[C@H]1C=C[C@H]([SiH3])C=C1: 0.4

## C5H6F3NO3 (±0.2 kcal/mol)

- O=[N+]([O-])[C@@H]1CO[C@@H](C(F)(F)F)C1: 0.0
- O=[N+]([O-])[C@@H]1CO[C@H](C(F)(F)F)C1: 2.2

## C12H15NO (±0.2 kcal/mol)

- CC(=O)c1cccc(/C=C/CCN)c1: 0.0
- CC(=O)c1cccc(/C=C\CCN)c1: 2.2